Calculated conformers (gas phase, atoms numbered as in the SMILES, hydrogens last, machine-learned potential, ±0.1 kcal/mol):

C#C/C(CCC#N)=N/C

| conformer | shape | relative energy (kcal/mol) |
| --- | --- | --- |
| 1 | C2-C3-C4-C5 -69°; C3-C4-C5-C6 -67° | 0.00 |
| 2 | C2-C3-C4-C5 -73°; C3-C4-C5-C6 177° | 0.28 |
| 3 | C2-C3-C4-C5 -101°; C3-C4-C5-C6 64° | 1.62 |

C#C/C(CCC#N)=N\C

| conformer | shape | relative energy (kcal/mol) |
| --- | --- | --- |
| 1 | C2-C3-C4-C5 171°; C3-C4-C5-C6 -69° | 0.00 |
| 2 | C2-C3-C4-C5 -67°; C3-C4-C5-C6 177° | 0.73 |
| 3 | C2-C3-C4-C5 -57°; C3-C4-C5-C6 -60° | 0.97 |

C#CCC(=O)O[C@H](C=C)C1CC1

| conformer | shape | relative energy (kcal/mol) |
| --- | --- | --- |
| 1 | C2-C3-C4-O5 -2°; C3-C4-O6-C7 -180°; C4-O6-C7-C8 -143°; O6-C7-C8-C9 123°; O6-C7-C10-C11 -85° | 0.00 |
| 2 | C2-C3-C4-O5 11°; C3-C4-O6-C7 -176°; C4-O6-C7-C8 -140°; O6-C7-C8-C9 -132°; O6-C7-C10-C11 -83° | 0.07 |
| 3 | C2-C3-C4-O5 -11°; C3-C4-O6-C7 176°; C4-O6-C7-C8 -87°; O6-C7-C8-C9 114°; O6-C7-C10-C11 -152° | 0.09 |
| 4 | C2-C3-C4-O5 -115°; C3-C4-O6-C7 -176°; C4-O6-C7-C8 -142°; O6-C7-C8-C9 -133°; O6-C7-C10-C11 -83° | 0.17 |
| 5 | C2-C3-C4-O5 -6°; C3-C4-O6-C7 179°; C4-O6-C7-C8 -83°; O6-C7-C8-C9 -128°; O6-C7-C10-C11 -82° | 0.35 |

C[C@H](O)COS(=O)(=O)O

| conformer | shape | relative energy (kcal/mol) |
| --- | --- | --- |
| 1 | C1-C2-O3-H14 -176°; C1-C2-C4-O5 55°; C2-C4-O5-S6 79°; C4-O5-S6-O7 25°; O5-S6-O9-H17 65°; hydrogen bond O9-H···O3 1.76 Å | 0.00 |
| 2 | C1-C2-O3-H14 -67°; C1-C2-C4-O5 -173°; C2-C4-O5-S6 -79°; C4-O5-S6-O7 -156°; O5-S6-O9-H17 -64°; hydrogen bond O9-H···O3 1.75 Å | 0.19 |
| 3 | C1-C2-O3-H14 55°; C1-C2-C4-O5 50°; C2-C4-O5-S6 93°; C4-O5-S6-O7 32°; O5-S6-O9-H17 57°; hydrogen bond O9-H···O3 1.75 Å | 1.57 |
| 4 | C1-C2-O3-H14 58°; C1-C2-C4-O5 -170°; C2-C4-O5-S6 -95°; C4-O5-S6-O7 -162°; O5-S6-O9-H17 -55°; hydrogen bond O9-H···O3 1.74 Å | 1.62 |
| 5 | C1-C2-O3-H14 -178°; C1-C2-C4-O5 -179°; C2-C4-O5-S6 -179°; C4-O5-S6-O7 175°; O5-S6-O9-H17 -85° | 4.11 |